Calculated binding of pairs of molecules (gas phase, best geometry found, against the relaxed molecules far apart, machine-learned potential, ±0.1 kcal/mol)

| pair | interaction energy (kcal/mol) | closest contact |
| --- | --- | --- |
| CCC=C=O with O=c1cccc[nH]1 | -7.4 | O···H 2.04 Å |